Calculated enthalpies of isomers (isolated molecules, 298.15 K)

C15H26N4O4S (±1.4 kJ/mol)

isomer: ΔH relative to the lowest isomer listed (kJ/mol)
- NCOC(=O)[C@@H]1C[C@@H]1NC(=O)[C@H]1C[C@@H]2NCNC[C@H]2[C@H](CCO)S1: 0
- NCOC(=O)[C@@H]1C[C@@H]1NC(=O)[C@@H]1C[C@@H]2NCNC[C@H]2[C@@H](CCO)S1: 30
- NCOC(=O)[C@@H]1C[C@@H]1NC(=O)[C@H]1C[C@H]2NCNC[C@@H]2[C@H](CCO)S1: 32
- NCOC(=O)[C@@H]1C[C@@H]1NC(=O)[C@@H]1C[C@H]2NCNC[C@@H]2[C@H](CCO)S1: 41

C11H11N3O3S (±3 kJ/mol)

- NS(=O)(=O)[C@@](O)(c1ccccc1)c1ccnnc1: 0
- CC(=O)c1nnc(/C(C#N)=C/C(=O)CCCO)s1: 44
- C=CCOC(=O)C#Cc1c(C(N)=O)nsc1CN: 53
- O=S(=O)(c1cncnn1)c1ccccc1CCO: 86

C9H16N4OSSi (±3 kJ/mol)

- C[Si](C)(C)/C(=N/O)c1nccnc1SCN: 0
- CO[C@@]1([Si](C)(C)C)NCSc2cnnnc21: 73

C9H14F2S (±0.9 kJ/mol)

- FC(F)[C@@H]1CC[C@@H]2CCSC[C@H]21: 0
- FC(F)[C@@H]1CC[C@H]2CCSC[C@H]21: 4
- FC(F)[C@@H]1CC[C@H]2CCSC[C@@H]21: 7
- FC(F)[C@@H]1CC[C@@H]2CCSC[C@@H]21: 11

C10H19NS (±0.9 kJ/mol)

- C1CC[C@@H]2CCCN[C@H]2CSC1: 0
- C1CC[C@@H]2CCCN[C@@H]2CSC1: 5

C14H18N6O3S (±1.4 kJ/mol)

- O=C(N[C@H]1CC[C@@H](NS(=O)(=O)c2c[nH]cn2)CC1)c1cccnn1: 0
- O=C(N[C@H]1CC[C@H](NS(=O)(=O)c2c[nH]cn2)CC1)c1cccnn1: 15

C9H14BrNO3 (±3 kJ/mol)

- CC(=O)O[C@@H](CC1CC1)C(=O)NCBr: 0
- CCOCCOc1cc([C@@H](N)Br)co1: 145
- C[C@@]1(/C=N\O)[C@@]2(Br)CCOC[C@@]12CO: 276

C12H10S (±1 kJ/mol)

- C#C[C@H]1C=C[C@H](c2cccs2)C=C1: 0
- C#C[C@H]1C=C[C@@H](c2cccs2)C=C1: 0